# Reaction energies, calculated (isolated molecules, 298.15 K, machine-learned potential, ±2 kJ/mol)

| reaction | type | reaction enthalpy (kJ/mol) | ΔG (kJ/mol) |
| --- | --- | --- | --- |
| CC=COCF + BrBr -> CC(Br)C(Br)OCF | addition of bromine to the C=C bond | -121.9 | -71.6 |
| CC=COCF + [H][H] -> CCCOCF | hydrogenation of the C=C bond | -115.6 | -77.7 |
| CC=COCF + Cl -> CCC(Cl)OCF | addition of hydrogen chloride to the C=C bond | -71.2 | -24.5 |
| CC=COCF + O -> CC(O)COCF | addition of water to the C=C bond | -45.6 | 3.3 |
| CC=COCF + C=CC=C -> CC1CC=CCC1OCF | Diels-Alder reaction with 1,3-butadiene | -168.4 | -104.2 |
| CC=COCF + O -> CCC(O)OCF | addition of water to the C=C bond | -70.6 | -21.7 |
| CC=COCF + Br -> CCC(Br)OCF | addition of hydrogen bromide to the C=C bond | -77.0 | -30.1 |
| CC=COCF + ClCl -> CC=COC(F)Cl + Cl | chlorination of a saturated carbon | -129.2 | -125.6 |
| CC=COCOC + C -> C=COCOC + CC | exchange of groups with methane | 17.8 | 17.8 |
| CC=COCOC + Cl -> CCC(Cl)OCOC | addition of hydrogen chloride to the C=C bond | -70.2 | -23.0 |
| CC=COCOC + Br -> CCC(Br)OCOC | addition of hydrogen bromide to the C=C bond | -78.2 | -30.5 |
| CC=COCOC + Br -> COCOCC(C)Br | addition of hydrogen bromide to the C=C bond | -65.1 | -17.8 |
| CC=COCOC + O -> COCOCC(C)O | addition of water to the C=C bond | -39.1 | 10.4 |
| CC=COCOC + Cl -> COCOCC(C)Cl | addition of hydrogen chloride to the C=C bond | -56.4 | -10.1 |
| CC=COCOC + BrBr -> COCOC(Br)C(C)Br | addition of bromine to the C=C bond | -118.9 | -67.5 |
| CC=COCOC + [H][H] -> CCCOCOC | hydrogenation of the C=C bond | -111.8 | -73.8 |
| CCC=COCSC + Cl -> CCC(Cl)COCSC | addition of hydrogen chloride to the C=C bond | -59.5 | -11.6 |
| CCC=COCSC + Br -> CCC(Br)COCSC | addition of hydrogen bromide to the C=C bond | -69.6 | -20.4 |
| CCC=COCSC + C=CC=C -> CCC1CC=CCC1OCSC | Diels-Alder reaction with 1,3-butadiene | -165.8 | -100.8 |
| CCC=COCSC + Br -> CCCC(Br)OCSC | addition of hydrogen bromide to the C=C bond | -76.2 | -28.5 |
| CCC=COCSC + ClCl -> CSCOC=CCCCl + Cl | chlorination of a saturated carbon | -122.5 | -119.6 |
| CCC=COCSC + Cl -> CCCC(Cl)OCSC | addition of hydrogen chloride to the C=C bond | -77.5 | -28.5 |
| CCC=COCSC + C -> C=COCSC + CCC | exchange of groups with methane | 16.3 | 12.0 |
| CCC=COCSC + BrBr -> CCC(Br)C(Br)OCSC | addition of bromine to the C=C bond | -126.8 | -76.4 |
| CCCOC=COC(C)=O + Cl -> CCCOCC(Cl)OC(C)=O | addition of hydrogen chloride to the C=C bond | -61.3 | -15.9 |
| CCCOC=COC(C)=O + ClCl -> CCC(Cl)OC=COC(C)=O + Cl | chlorination of a saturated carbon | -138.1 | -135.4 |
| CCCOC=COC(C)=O + Cl -> CCCOC(Cl)COC(C)=O | addition of hydrogen chloride to the C=C bond | -77.1 | -31.3 |
| CCCOC=COC(C)=O + ClCl -> CC(=O)OC=COCC(C)Cl + Cl | chlorination of a saturated carbon | -124.4 | -121.1 |
| CCCOC=COC(C)=O + Br -> CCCOC(Br)COC(C)=O | addition of hydrogen bromide to the C=C bond | -86.1 | -39.9 |
| CCCOC=COC(C)=O + O -> CC(=O)O + CCCOC=CO | hydrolysis of the C(=O)-O bond | -4.9 | -10.4 |
| CCCOC=COC(C)=O + C -> CCC + COC=COC(C)=O | exchange of groups with methane | 24.4 | 17.3 |
| CCCOC=COC(C)=O + O -> CCCOC(O)COC(C)=O | addition of water to the C=C bond | -71.6 | -19.9 |